# Computed bonds broken and formed (gas phase, 298.15 K, bond dissociation enthalpies in kJ/mol, machine-learned potential, ±1.8 kJ/mol)

CSC=CC=N + ammonia, N -> methylamine, CN + N=CC=CS: ΔH 44 kJ/mol
  broken: C-S in CSC=CC=N 282, N-H in ammonia, N 449
  formed: C-N in methylamine, CN 352, S-H in N=CC=CS 335